Calculated enthalpies of isomers (isolated molecules, 298.15 K)

C9H11N7O5S (±1.3 kJ/mol)

{"isomer": "NN[C@@H]1C[C@@H](C=O)O[C@@H]1S(=O)(=O)Nc1nncc2nnoc12", "delta_h_relative_to_the_lowest_isomer_listed_kj_per_mol": 19}
{"isomer": "NN[C@@H]1C[C@@H](C=O)O[C@H]1S(=O)(=O)Nc1nncc2nnoc12", "delta_h_relative_to_the_lowest_isomer_listed_kj_per_mol": 12}
{"isomer": "NN[C@@H]1C[C@H](C=O)O[C@@H]1S(=O)(=O)Nc1nncc2nnoc12", "delta_h_relative_to_the_lowest_isomer_listed_kj_per_mol": 10}
{"isomer": "NN[C@@H]1C[C@H](C=O)O[C@H]1S(=O)(=O)Nc1nncc2nnoc12", "delta_h_relative_to_the_lowest_isomer_listed_kj_per_mol": 0}

C13H23F5NO3PS (±1.4 kJ/mol)

{"isomer": "CP(C)[C@@H]1C[C@@H](COC(F)(F)F)CCC[C@@]1(N)C(F)(F)S(C)(=O)=O", "delta_h_relative_to_the_lowest_isomer_listed_kj_per_mol": 15}
{"isomer": "CP(C)[C@@H]1C[C@@H](COC(F)(F)F)CCC[C@]1(N)C(F)(F)S(C)(=O)=O", "delta_h_relative_to_the_lowest_isomer_listed_kj_per_mol": 13}
{"isomer": "CP(C)[C@@H]1C[C@H](COC(F)(F)F)CCC[C@@]1(N)C(F)(F)S(C)(=O)=O", "delta_h_relative_to_the_lowest_isomer_listed_kj_per_mol": 9}
{"isomer": "CP(C)[C@@H]1C[C@H](COC(F)(F)F)CCC[C@]1(N)C(F)(F)S(C)(=O)=O", "delta_h_relative_to_the_lowest_isomer_listed_kj_per_mol": 0}

C6H11ClN2O4 (±1 kJ/mol)

{"isomer": "CO[C@@H]1O[C@@H]([N+](=O)[O-])[C@H](CN)[C@@H]1Cl", "delta_h_relative_to_the_lowest_isomer_listed_kj_per_mol": 10}
{"isomer": "CO[C@@H]1O[C@@H]([N+](=O)[O-])[C@H](CN)[C@H]1Cl", "delta_h_relative_to_the_lowest_isomer_listed_kj_per_mol": 6}
{"isomer": "CO[C@@H]1O[C@@H]([N+](=O)[O-])[C@@H](CN)[C@@H]1Cl", "delta_h_relative_to_the_lowest_isomer_listed_kj_per_mol": 2}
{"isomer": "CO[C@@H]1O[C@H]([N+](=O)[O-])[C@@H](CN)[C@@H]1Cl", "delta_h_relative_to_the_lowest_isomer_listed_kj_per_mol": 0}

C10H10N4O3 (±3 kJ/mol)

{"isomer": "O=C(Nc1ccoc1)Nc1cc(NO)ccn1", "delta_h_relative_to_the_lowest_isomer_listed_kj_per_mol": 89}
{"isomer": "COc1cccc(NC(=O)Nc2nnco2)c1", "delta_h_relative_to_the_lowest_isomer_listed_kj_per_mol": 0}